Calculated geometry (gas phase, Å, at the energy minimum)

**CN(c1ncno1)[C@@H]1C[C@H]([C@@H](O)c2ccncn2)N1, C11H14N6O2**

33
CN(c1ncno1)[C@@H]1C[C@H]([C@@H](O)c2ccncn2)N1
C -0.1015 1.9228 -2.4535
N -0.3550 0.4983 -2.2925
C -0.5913 -0.2078 -3.4192
N -0.2751 0.1048 -4.6485
C -0.7165 -1.0009 -5.3206
N -1.2739 -1.9330 -4.6064
O -1.2009 -1.3927 -3.2935
C -1.0295 0.0626 -1.0829
C -0.5559 0.6801 0.2392
C -0.6340 -0.7518 0.8039
C 0.5655 -1.2628 1.5962
O 1.7275 -1.2034 0.8078
C 0.7501 -0.4379 2.8377
C 1.8934 0.3137 3.0699
C 1.9243 1.0511 4.2440
N 0.9163 1.0571 5.1190
C -0.1296 0.2986 4.7921
N -0.2716 -0.4515 3.7014
N -0.6250 -1.2582 -0.5877
H 0.4340 2.0726 -3.3843
H 0.5064 2.2758 -1.6264
H -1.0324 2.4947 -2.4860
H -0.6207 -1.1179 -6.3867
H -2.1161 0.1452 -1.2079
H 0.4762 1.0179 0.1803
H -1.1865 1.4370 0.6927
H -1.5553 -0.9380 1.3551
H 0.3577 -2.2940 1.9059
H 1.4289 -1.4184 -0.0881
H 2.7104 0.3073 2.3666
H 2.7835 1.6592 4.4965
H -0.9556 0.2915 5.4908
H -1.2476 -2.0217 -0.8151

Rotational constants (GHz): 1.219, 0.161, 0.155

**CN(c1ncno1)[C@@H]1C[C@H]([C@H](O)c2ccncn2)N1, C11H14N6O2**

33
CN(c1ncno1)[C@@H]1C[C@H]([C@H](O)c2ccncn2)N1
C -1.9791 -1.8184 0.9760
N -1.6676 -1.8329 -0.4469
C -2.7260 -1.9176 -1.2828
N -3.9659 -2.1709 -0.9544
C -4.5661 -2.1780 -2.1837
N -3.7993 -1.9441 -3.2062
O -2.5271 -1.7617 -2.5973
C -0.4397 -1.2384 -0.9093
C 0.9001 -1.7223 -0.3318
C 1.2894 -0.2347 -0.2577
C 1.8678 0.2809 1.0552
O 0.9571 0.0515 2.1028
C 2.2312 1.7441 0.9265
C 1.6759 2.7259 1.7344
C 2.0774 4.0323 1.4963
N 2.9613 4.3535 0.5500
C 3.4394 3.3296 -0.1567
N 3.1218 2.0436 -0.0264
N -0.1489 0.1169 -0.3937
H -2.4311 -0.8724 1.2747
H -1.0639 -1.9704 1.5393
H -2.6752 -2.6221 1.1926
H -5.6179 -2.3602 -2.3244
H -0.4415 -1.2876 -1.9955
H 1.4949 -2.3625 -0.9746
H 0.8045 -2.1655 0.6558
H 1.9097 0.0871 -1.0930
H 2.7825 -0.2722 1.2776
H 0.0868 0.1882 1.6984
H 0.9741 2.4736 2.5129
H 1.6807 4.8515 2.0820
H 4.1642 3.5705 -0.9228
H -0.3692 0.8827 -1.0176

Rotational constants (GHz): 0.969, 0.160, 0.154

**CN(c1ncns1)C1(/N=C/c2cncnc2)CCCCC1, C14H18N6S**

39
CN(c1ncns1)C1(/N=C/c2cncnc2)CCCCC1
C 2.4612 -0.6302 1.8008
N 1.3630 -0.8180 0.8568
C 1.1731 -2.1032 0.4306
N 1.9647 -3.0999 0.7699
C 1.5377 -4.2311 0.1443
N 0.4882 -4.2130 -0.6344
S -0.0638 -2.6500 -0.6717
C 0.1955 0.0891 0.9300
N -0.4439 0.2479 -0.3785
C 0.2955 0.2604 -1.4145
C -0.2755 0.4614 -2.7476
C 0.5374 0.5195 -3.8725
N 0.0542 0.7105 -5.1012
C -1.2684 0.8344 -5.1863
N -2.1528 0.7853 -4.1845
C -1.6468 0.5986 -2.9696
C -0.8477 -0.4543 1.9156
C -2.0325 0.4912 2.0857
C -1.5780 1.8862 2.4972
C -0.5567 2.4352 1.5079
C 0.6329 1.4873 1.3849
H 2.1369 -0.7651 2.8360
H 2.8829 0.3623 1.6813
H 3.2204 -1.3723 1.5855
H 2.0704 -5.1566 0.3047
H 1.3780 0.1086 -1.3621
H 1.6125 0.4106 -3.7838
H -1.6750 0.9902 -6.1762
H -2.3385 0.5507 -2.1390
H -0.3455 -0.5983 2.8771
H -1.1893 -1.4320 1.5770
H -2.7172 0.0794 2.8280
H -2.5748 0.5498 1.1412
H -2.4341 2.5578 2.5676
H -1.1247 1.8422 3.4925
H -1.0253 2.5713 0.5322
H -0.1964 3.4116 1.8339
H 1.1104 1.4096 2.3625
H 1.3723 1.8729 0.6790

Rotational constants (GHz): 0.349, 0.243, 0.172